Electron affinities of radicals, calculated (gas phase, 298.15 K, from a machine-learned potential, ±2 kJ/mol)

| radical | anion | electron affinity (kJ/mol) |
| --- | --- | --- |
| CC(=O)OC1CCC[C](C#N)N1 | CC(=O)OC1CCC[C-](C#N)N1 | 109.0 |
| CC(=O)OC1CCCC(C[NH])N1 | CC(=O)OC1CCCC(C[NH-])N1 | 116.7 |
| CC(=O)NC1CCCC[N]1 | CC(=O)NC1CCCC[N-]1 | 126.8 |
| [CH2]C(=O)NC1CCCCN1 | [CH2-]C(=O)NC1CCCCN1 | 156.0 |
| CC(=O)NC1CCCC(c2ccccc2)[N]1 | CC(=O)NC1CCCC(c2ccccc2)[N-]1 | 159.3 |
| [CH2]C(=O)NC1CCCC(c2ccccc2)N1 | [CH2-]C(=O)NC1CCCC(c2ccccc2)N1 | 170.7 |
| [CH2]C(=O)NC1CCCC([N+](=O)[O-])N1 | [CH2-]C(=O)NC1CCCC([N+](=O)[O-])N1 | 178.5 |
| [CH2]C(=O)OC1CCCC(Br)N1 | [CH2-]C(=O)OC1CCCC(Br)N1 | 185.9 |
| [CH2]C(=O)OC1CCCC(C)N1 | [CH2-]C(=O)OC1CCCC(C)N1 | 186.1 |
| [CH2]C(=O)OC1CCCC(C(C)C)N1 | [CH2-]C(=O)OC1CCCC(C(C)C)N1 | 187.2 |
| [CH2]C(=O)OC1CCCC(C(C)(C)C)N1 | [CH2-]C(=O)OC1CCCC(C(C)(C)C)N1 | 189.6 |
| [CH2]C(=O)OC1CCCC(Cc2ccccc2)N1 | [CH2-]C(=O)OC1CCCC(Cc2ccccc2)N1 | 190.4 |
| [CH2]C(=O)OC1CCCC(N(C)C)N1 | [CH2-]C(=O)OC1CCCC(N(C)C)N1 | 192.0 |
| [CH2]C(=O)C1CCCC(OC(C)=O)N1 | [CH2-]C(=O)C1CCCC(OC(C)=O)N1 | 195.5 |
| [CH2]C(=O)OC1CCCC(CN)N1 | [CH2-]C(=O)OC1CCCC(CN)N1 | 199.2 |
| [CH2]C(=O)OC1CCCC(C#N)N1 | [CH2-]C(=O)OC1CCCC(C#N)N1 | 205.6 |
| [CH2]C(=O)OC1CCCC(C(C)=O)N1 | [CH2-]C(=O)OC1CCCC(C(C)=O)N1 | 210.7 |
| CC(=O)[N]C1CCCCN1 | CC(=O)[N-]C1CCCCN1 | 267.4 |
| CC(=O)[N]C1CCCC(c2ccccc2)N1 | CC(=O)[N-]C1CCCC(c2ccccc2)N1 | 286.7 |
| CC(=O)[N]C1CCCC([N+](=O)[O-])N1 | CC(=O)[N-]C1CCCC([N+](=O)[O-])N1 | 298.7 |